Geometry and vibrations (calculated, isolated molecules, Å, at the energy minimum)

N#CC/C=C/C=C/C=C/c1ccc(C#N)cc1, C15H12N2

29
C15H12N2
C -3.769 -2.963 4.297
C 3.109 0.479 -3.898
H 0.832 -1.425 -1.223
N -3.678 -4.085 4.036
H -4.912 -1.243 4.542
H 3.634 -0.039 -4.687
N 4.684 3.192 -5.464
H -2.230 -2.205 2.486
C 2.322 -0.219 -2.995
H 0.014 1.181 0.159
H -3.071 0.382 3.889
C 0.061 0.117 -0.042
H -0.686 -1.805 0.624
C 3.222 1.865 -3.785
H 2.637 3.611 -2.681
C 2.544 2.538 -2.764
C 1.634 0.438 -1.968
C -2.270 -1.139 2.684
H 1.249 2.369 -1.086
C -3.029 -0.682 3.688
H -1.520 0.790 2.022
C 0.818 -0.354 -1.053
C 1.763 1.831 -1.870
C 4.031 2.598 -4.713
H -3.559 -1.389 5.640
C -0.721 -0.737 0.816
C -1.484 -0.277 1.828
C -3.862 -1.536 4.602
H 2.235 -1.293 -3.084

Vibrational wavenumbers, cm⁻¹: 20, 25, 33, 64, 78, 104, 136, 151, 180, 186, 223, 243, 290, 311, 351, 368, 399, 406, 435, 478, 510, 545, 555, 571, 656, 680, 731, 746, 771, 830, 846, 862, 870, 883, 901, 947, 964, 974, 988, 991, 1028, 1037, 1039, 1130, 1166, 1175, 1197, 1216, 1229, 1239, 1245, 1282, 1316, 1325, 1330, 1338, 1342, 1360, 1388, 1443, 1472, 1545, 1601, 1642, 1652, 1675, 1701, 2278, 2302, 3047, 3082, 3143, 3147, 3148, 3156, 3161, 3164, 3185, 3197, 3211, 3213
Zero-point energy: 591 kJ/mol
Entropy at 298.15 K (vibrations below 60 cm^-1 counted as 60): 540.9 J/(mol K)
Rotational constants (GHz): 2.518, 0.105, 0.101

N#CC/C=C/C=C\C=C/c1ccc(C#N)cc1, C15H12N2

29
C15H12N2
H -3.981 0.422 -2.664
H -2.759 0.756 -0.599
C -0.859 -0.001 -0.159
H 0.262 -1.415 -1.363
H 0.971 1.740 0.858
C -1.923 0.176 -0.974
H 1.566 2.914 2.945
C 0.310 -0.797 -0.476
C -3.345 -0.660 -4.464
N 3.113 2.430 6.023
N -1.273 -2.006 -5.325
C 1.432 -0.897 0.266
C -2.197 -1.415 -4.962
C 2.464 1.185 3.844
C 1.798 1.866 2.824
C -2.054 -0.341 -2.321
C 1.454 1.198 1.658
C 1.762 -0.156 1.489
C 2.456 -0.815 2.511
H 2.721 -1.856 2.384
C -3.150 -0.146 -3.065
H -4.225 -1.305 -4.512
H 2.174 -1.621 -0.049
H 3.324 -0.681 4.470
H -3.533 0.169 -5.150
H -0.898 0.451 0.823
H -1.231 -0.906 -2.742
C 2.798 -0.161 3.683
C 2.823 1.873 5.050

Vibrational wavenumbers, cm⁻¹: 18, 31, 40, 57, 82, 105, 142, 151, 175, 203, 226, 254, 276, 354, 367, 397, 409, 416, 427, 527, 542, 566, 570, 651, 662, 684, 712, 758, 771, 795, 829, 843, 858, 876, 886, 965, 972, 980, 995, 997, 1018, 1027, 1039, 1044, 1130, 1152, 1196, 1214, 1226, 1239, 1239, 1274, 1297, 1318, 1340, 1347, 1363, 1408, 1434, 1472, 1480, 1544, 1595, 1618, 1657, 1670, 1698, 2279, 2303, 3048, 3082, 3155, 3158, 3163, 3175, 3182, 3186, 3190, 3198, 3210, 3212
Zero-point energy: 593 kJ/mol
Entropy at 298.15 K (vibrations below 60 cm^-1 counted as 60): 536.5 J/(mol K)
Rotational constants (GHz): 1.676, 0.134, 0.127